Calculated positions (Å), relaxed molecules. Atoms in no particular order

H1: at (0.353, -0.662, 2.599)
N2: at (0.319, -0.965, 0.539)
C3: at (0.758, -2.350, 0.636)
H4: at (-0.720, -1.166, -1.695)
H5: at (1.894, -0.289, -0.744)
C6: at (0.809, -0.378, -0.662)
H7: at (0.429, -2.901, -0.241)
H8: at (1.852, -2.436, 0.714)
H9: at (0.312, -2.804, 1.520)
H10: at (-2.442, 2.557, 0.184)
N11: at (0.156, -0.690, -1.918)
H12: at (-0.669, 2.719, 0.322)
C13: at (-1.495, 2.443, -0.333)
H14: at (0.373, 0.815, 1.632)
H15: at (-1.467, 3.117, -1.191)
H16: at (1.848, -0.162, 1.787)
H17: at (0.526, 1.448, -1.886)
C18: at (0.752, -0.203, 1.697)
C19: at (-1.341, 1.024, -0.812)
O20: at (-2.249, 0.224, -0.778)
C21: at (-0.001, 0.659, -1.366)

Bonds of each atom but hydrogen, with their lengths:
N2: C3 1.456, C6 1.424, C18 1.452
C3: N2 1.456, H7 1.087, H8 1.100, H9 1.089
C6: N2 1.424, H5 1.092, N11 1.450, C21 1.492
N11: H4 1.022, C6 1.450, C21 1.466
C13: H10 1.085, H12 1.090, H15 1.091, C19 1.506
C18: H1 1.088, N2 1.452, H14 1.088, H16 1.100
C19: C13 1.506, O20 1.211, C21 1.495
O20: C19 1.211
C21: C6 1.492, N11 1.466, H17 1.082, C19 1.495

Double bond: C19=O20

SMILES: CC(=O)[C@@H]1N[C@@H]1N(C)C

Atoms in the order of the SMILES: C13, C19, O20, C21, N11, C6, N2, C3, C18

C1: at (-2.128, -1.879, 0.389)
C2: at (1.846, 1.192, 0.310)
C3: at (-0.319, -1.119, -0.892)
O4: at (-0.744, -2.000, 0.127)
H5: at (0.703, -1.411, -1.131)
H6: at (-1.513, 2.911, -1.262)
H7: at (0.613, -0.183, 1.387)
H8: at (-2.714, -2.103, -0.507)
H9: at (-2.388, -0.875, 0.732)
N10: at (-1.034, 1.118, -1.141)
H11: at (1.849, 2.111, -0.263)
H12: at (-2.367, -2.598, 1.167)
C13: at (-0.330, 0.313, -0.440)
H14: at (3.934, 0.943, 0.216)
H15: at (-0.021, 1.473, 1.313)
H16: at (-0.942, -1.217, -1.786)
C17: at (2.987, 0.556, 0.564)
H18: at (3.002, -0.365, 1.132)
O19: at (-0.931, 2.438, -0.664)
C20: at (0.498, 0.696, 0.753)

Bonds of each atom but hydrogen, with their lengths:
C1: O4 1.414, H8 1.094, H9 1.092, H12 1.086
C2: H11 1.083, C17 1.331, C20 1.503
C3: O4 1.412, H5 1.089, C13 1.502, H16 1.094
O4: C1 1.414, C3 1.412
N10: C13 1.279, O19 1.407
C13: C3 1.502, N10 1.279, C20 1.502
C17: C2 1.331, H14 1.081, H18 1.082
O19: H6 0.959, N10 1.407
C20: C2 1.503, H7 1.090, C13 1.502, H15 1.089

Double bonds: C2=C17, N10=C13

SMILES: C=CC/C(COC)=N\O

Atoms in the order of the SMILES: C17, C2, C20, C13, C3, O4, C1, N10, O19

P1: at (0.931, -1.356, 0.809)
H2: at (-0.293, 2.200, 1.683)
O3: at (-2.080, 1.378, -0.955)
H4: at (2.401, -1.701, 2.707)
H5: at (2.100, -0.007, -0.953)
C6: at (-1.076, 2.310, 0.935)
H7: at (2.786, -2.378, -0.441)
H8: at (-2.739, -1.661, -2.211)
C9: at (1.159, -0.025, -0.408)
H10: at (1.206, -3.016, -0.942)
C11: at (0.263, 0.932, -0.671)
H12: at (-2.043, 2.349, 1.442)
C13: at (-1.060, 1.103, 0.012)
C14: at (2.263, -0.892, 1.991)
H15: at (-1.529, -1.341, -0.847)
H16: at (3.208, -0.701, 1.481)
C17: at (-2.556, 0.331, -1.676)
H18: at (-3.276, 0.680, -2.402)
H19: at (-1.477, 3.580, -0.451)
H20: at (0.490, 1.695, -1.407)
C21: at (1.804, -2.699, -0.088)
C22: at (-2.243, -0.959, -1.559)
H23: at (1.969, 0.002, 2.539)
H24: at (-1.322, 0.215, 0.592)
O25: at (-0.817, 3.514, 0.244)
H26: at (1.928, -3.553, 0.576)

Bonds of each atom but hydrogen, with their lengths:
P1: C9 1.818, C14 1.840, C21 1.836
O3: C13 1.432, C17 1.357
C6: H2 1.088, H12 1.093, C13 1.520, O25 1.412
C9: P1 1.818, H5 1.088, C11 1.337
C11: C9 1.337, C13 1.499, H20 1.084
C13: O3 1.432, C6 1.520, C11 1.499, H24 1.093
C14: P1 1.840, H4 1.089, H16 1.091, H23 1.089
C17: O3 1.357, H18 1.080, C22 1.333
C21: P1 1.836, H7 1.092, H10 1.090, H26 1.089
C22: H8 1.079, H15 1.078, C17 1.333
O25: C6 1.412, H19 0.961

Double bonds: C9=C11, C17=C22

SMILES: C=CO[C@@H](/C=C\P(C)C)CO

Atoms in the order of the SMILES: C22, C17, O3, C13, C11, C9, P1, C14, C21, C6, O25